Calculated proton affinities (isolated molecules, 298.15 K, from a machine-learned potential, ±1.9 kJ/mol)

FCC1(S)CCC1:

ion formed: atom | proton affinity (kJ/mol)
FCC1([SH2+])CCC1: S | 800

FCCSC1CC1:

FCC[SH+]C1CC1: S | 841

FCCn1ncc(Cl)n1:

FCCn1ncc(Cl)[nH+]1: N | 848
FCCn1nc(Cl)c[nH+]1: N | 848

FCNc1ncn[nH]1:

FCNc1[nH]nc[nH+]1: N | 909
FCNc1nc[nH+][nH]1: N | 887
FC[NH2+]c1ncn[nH]1: N | 787

FCOc1cccnn1:

FCOc1ccc[nH+]n1: N | 914
FCOc1cccn[nH+]1: N | 905
FC[OH+]c1cccnn1: O | 712